Reaction enthalpies from bond strengths (computed, isolated molecules, 298.15 K, bond dissociation enthalpies in kcal/mol, from a machine-learned potential, ±0.5 kcal/mol):

CC(C)C(C)CC#N + hydrogen fluoride, F → CC(F)CC#N + propane, CCC; broken C-C in CC(C)C(C)CC#N 86.9, F-H in hydrogen fluoride, F 136.3; formed C-F in CC(F)CC#N 114.9, C-H in propane, CCC 98.4; ΔH 223.2 - 213.3 = 9.9 kcal/mol

CC(C)C(C)CC1CC1 + hydrogen, [H][H] → methane, C + CC(C)CCC1CC1; broken C-C in CC(C)C(C)CC1CC1 87.4, H-H in hydrogen, [H][H] 104.1; formed C-H in methane, C 104.7, C-H in CC(C)CCC1CC1 99.4; ΔH 191.5 - 204.1 = -12.6 kcal/mol

CC(C)C(C)CF + hydrogen sulfide, S → CC(C)S + CCCF; broken C-C in CC(C)C(C)CF 85.4, S-H in hydrogen sulfide, S 90.9; formed C-S in CC(C)S 73.7, C-H in CCCF 99.7; ΔH 176.3 - 173.4 = 2.9 kcal/mol

CC(C)CC(C)Br + bromine, BrBr → CC(Br)Br + CC(C)CBr; broken C-C in CC(C)CC(C)Br 89.3, Br-Br in bromine, BrBr 46.0; formed C-Br in CC(Br)Br 65.8, C-Br in CC(C)CBr 71.8; ΔH 135.3 - 137.6 = -2.3 kcal/mol